## Enthalpies of isomers of C7H10O4, computed (isolated molecules, 298.15 K, ±2 kJ/mol)

isomer: enthalpy above the lowest of these (kJ/mol)
CC(=O)O[C@@H]1C[C@H](C)OC1=O: 0.0
COC(=O)[C@@H]1C[C@H](C)OC1=O: 8.5
C=CCC(=O)OCOC(C)=O: 71.2
CC(=O)O[C@@H]1C[C@H](C=O)CO1: 78.3
O=CC[C@@H](C[C@@H]1CO1)C(=O)O: 149.1
O=C(/C=C\[C@@H](O)CO)[C@H]1CO1: 274.5